## Bond dissociation enthalpies, computed (gas phase, 298.15 K, ±0.5 kcal/mol)

### NC(=O)c1ccccc1F

bond,radicals formed,bond dissociation enthalpy (kcal/mol)
C-F,NC(=O)c1[c]cccc1 + [F],124.8
C-H,NC(=O)c1[c]cccc1F + [H],115.4
C-H,NC(=O)c1ccc[c]c1F + [H],115.3
N-H,[NH]C(=O)c1ccccc1F + [H],114.2
C-H,NC(=O)c1c[c]ccc1F + [H],113.8
C-H,NC(=O)c1cc[c]cc1F + [H],113.3
C-C,N[C]=O + Fc1[c]cccc1,103.0
C-N,[NH2] + O=[C]c1ccccc1F,100.6

### COc1nc(C(C)=O)c[nH]1

bond,radicals formed,bond dissociation enthalpy (kcal/mol)
C-H,COc1nc(C(C)=O)[c][nH]1 + [H],121.8
C-O,C[O] + CC(=O)c1c[nH][c]n1,110.4
C-C,COc1n[c]c[nH]1 + C[C]=O,106.3
C-H,[CH2]Oc1nc(C(C)=O)c[nH]1 + [H],99.5
C-H,[CH2]C(=O)c1c[nH]c(OC)n1 + [H],95.9
N-H,COC1=NC(C(C)=O)=C[N]1 + [H],88.6
C-C,COc1nc([C]=O)c[nH]1 + [CH3],86.9
C-O,[CH3] + CC(=O)c1c[nH]c([O])n1,57.3